# Computed electron affinities of radicals (isolated molecules, 298.15 K, machine-learned potential, ±2 kJ/mol)

{"radical": "[CH2]C(=O)c1ccc2ccc([N+](=O)[O-])cc2n1", "anion": "[CH2-]C(=O)c1ccc2ccc([N+](=O)[O-])cc2n1", "electron_affinity_kj_per_mol": 237.7}
{"radical": "CC(C)C1=NC(Cl)=C[N]1", "anion": "CC(C)c1nc(Cl)c[n-]1", "electron_affinity_kj_per_mol": 267.1}
{"radical": "C=Cc1cc([N]C(C)=O)nc(C)n1", "anion": "C=Cc1cc([N-]C(C)=O)nc(C)n1", "electron_affinity_kj_per_mol": 328.0}
{"radical": "[CH2]C(=O)Nc1cc(C=C)nc(C)n1", "anion": "C=Cc1cc(NC([CH2-])=O)nc(C)n1", "electron_affinity_kj_per_mol": 224.1}
{"radical": "[CH2]C(=O)OCNCCN", "anion": "[CH2-]C(=O)OCNCCN", "electron_affinity_kj_per_mol": 188.1}
{"radical": "CC(=O)OCNCC[NH]", "anion": "CC(=O)OCNCC[NH-]", "electron_affinity_kj_per_mol": 109.1}
{"radical": "[CH2]C(=O)CC(C)(C)C(C)C", "anion": "[CH2-]C(=O)CC(C)(C)C(C)C", "electron_affinity_kj_per_mol": 190.8}
{"radical": "CC(=O)[CH]C(C)(C)C(C)C", "anion": "CC(=O)[CH-]C(C)(C)C(C)C", "electron_affinity_kj_per_mol": 180.1}
{"radical": "[CH2]C(=O)Oc1cnc(OC(C)=O)cn1", "anion": "[CH2-]C(=O)Oc1cnc(OC(C)=O)cn1", "electron_affinity_kj_per_mol": 246.8}
{"radical": "N=C([CH]C(=O)O)OC[SiH3]", "anion": "N=C([CH-]C(=O)O)OC[SiH3]", "electron_affinity_kj_per_mol": 259.8}
{"radical": "N=C(CC([O])=O)OC[SiH3]", "anion": "N=C(CC(=O)[O-])OC[SiH3]", "electron_affinity_kj_per_mol": 385.4}